**Deprotonation enthalpies, calculated (gas phase, 298.15 K, from a machine-learned potential, ±2 kJ/mol)**

NCCC(=O)C=CCF

ion formed	atom	deprotonation enthalpy (kJ/mol)
NC[CH-]C(=O)C=CCF	C	1477.2
[NH-]CCC(=O)C=CCF	N	1607.1

NCCC(=O)C=CCS

ion formed	atom	deprotonation enthalpy (kJ/mol)
NCCC(=O)C=CC[S-]	S	1426.5
NC[CH-]C(=O)C=CCS	C	1470.0

NCCC=CC(=O)CF

ion formed	atom	deprotonation enthalpy (kJ/mol)
NCCC=CC(=O)[CH-]F	C	1492.1
[NH-]CCC=CC(=O)CF	N	1603.2

NCCC=CC(=O)CO

ion formed	atom	deprotonation enthalpy (kJ/mol)
NCCC=CC(=O)[CH-]O	C	1466.2
NCCC=CC(=O)C[O-]	O	1527.0
[NH-]CCC=CC(=O)CO	N	1599.0

NCCC=CC(=O)CS

ion formed	atom	deprotonation enthalpy (kJ/mol)
NCCC=CC(=O)C[S-]	S	1422.2
NCCC=CC(=O)[CH-]S	C	1461.4

O=C(C=CCBr)CS

ion formed	atom	deprotonation enthalpy (kJ/mol)
O=C(C=CCBr)C[S-]	S	1411.6
O=C(C=CCBr)[CH-]S	C	1451.3

O=C(C=CCCO)CO

ion formed	atom	deprotonation enthalpy (kJ/mol)
O=C(C=CCCO)[CH-]O	C	1438.8
O=C(C=CCC[O-])CO	O	1513.0
O=C(C=CCCO)C[O-]	O	1526.3

O=C(C=CCS)CCO

ion formed	atom	deprotonation enthalpy (kJ/mol)
O=C(C=CC[S-])CCO	S	1417.0
O=C(C=CCS)[CH-]CO	C	1457.2
O=C(C=CCS)CC[O-]	O	1527.0

O=C(C=CCS)CCl

ion formed	atom	deprotonation enthalpy (kJ/mol)
O=C(C=CC[S-])CCl	S	1417.2
O=C(C=CCS)[CH-]Cl	C	1455.9

O=C(C=CCS)CO

ion formed	atom	deprotonation enthalpy (kJ/mol)
O=C(C=CC[S-])CO	S	1414.1
O=C(C=CCS)[CH-]O	C	1452.8
O=C(C=CCS)C[O-]	O	1524.6

O=CCC(=O)C=CCO

ion formed	atom	deprotonation enthalpy (kJ/mol)
O=C[CH-]C(=O)C=CCO	C	1368.8
O=CCC(=O)C=CC[O-]	O	1500.9

O=CCC(=O)C=CCS

ion formed	atom	deprotonation enthalpy (kJ/mol)
O=C[CH-]C(=O)C=CCS	C	1384.8
O=CCC(=O)C=CC[S-]	S	1411.6